## Bonds broken and formed, computed (isolated molecules, 298.15 K, bond dissociation enthalpies in kcal/mol, ±0.5 kcal/mol)

CSCOC(=O)NCC(=O)O + [H][H] -> O + CSCOC(=O)NCC=O
Broken: O-C in CSCOC(=O)NCC(=O)O 109.6, H-H in [H][H] 104.1
Formed: O-H in O 118.6, C-H in CSCOC(=O)NCC=O 90.0
ΔH = 213.7 - 208.6 = 5.1 kcal/mol